One bond to hydrogen stretched or pressed: calculated positions (Å) and forces (eV/Å, ±0.009); atoms in the order of the SMILES, hydrogens last

molecule	bond	relaxed length (Å)	length (Å)	force on H, away from its neighbour (eV/Å)	energy above the relaxed shape (eV)
COC(=S)CBr	C1–H8	1.087	1.000	3.746	0.149
C=CO[C@H](/C=C\Cc1ccccc1)[S@](C)=O	C5–H21	1.084	0.996	3.862	0.154
C=C(CO/C=C\[C@H]1CO1)N(C)C	C11–H24	1.088	1.195	-2.627	0.157

COC(=S)CBr

atom	x (Å)	y (Å)	z (Å)	Fx (eV/Å)	Fy (eV/Å)	Fz (eV/Å)
C1	1.363	-0.858	-0.955	1.627	-0.297	3.148
O2	0.395	-0.622	0.069	-0.065	0.025	0.113
C3	-0.214	0.556	0.082	0.012	-0.039	-0.003
S4	0.074	1.804	-0.923	0.002	0.001	-0.005
C5	-1.227	0.602	1.184	0.012	-0.021	0.007
Br6	-2.762	-0.493	0.706	0.004	0.006	0.004
H7	1.719	-1.867	-0.782	0.025	0.021	0.048
H8	0.934	-0.776	-1.855	-1.624	0.308	-3.362
H9	2.174	-0.137	-0.878	0.019	-0.028	0.066
H10	-0.826	0.177	2.100	-0.006	0.008	-0.018
H11	-1.593	1.608	1.329	-0.008	0.015	0.003

C=CO[C@H](/C=C\Cc1ccccc1)[S@](C)=O

atom	x (Å)	y (Å)	z (Å)	Fx (eV/Å)	Fy (eV/Å)	Fz (eV/Å)
C1	-1.333	-0.982	3.613	-0.014	-0.021	0.015
C2	-1.609	-2.181	3.105	0.005	0.025	-0.008
O3	-1.335	-2.637	1.849	-0.012	0.011	-0.012
C4	-0.649	-1.747	0.991	0.095	0.068	0.016
C5	-1.556	-0.715	0.411	3.460	1.148	0.589
C6	-1.221	0.536	0.085	0.062	0.010	0.015
C7	0.123	1.189	0.230	0.005	0.014	-0.006
C8	0.507	1.930	-1.029	0.011	-0.014	-0.024
C9	0.905	1.220	-2.165	-0.011	0.017	0.018
C10	1.227	1.898	-3.334	-0.008	0.022	0.021
C11	1.153	3.287	-3.387	0.002	-0.008	0.003
C12	0.758	3.998	-2.260	0.015	-0.007	-0.031
C13	0.436	3.319	-1.088	-0.010	0.020	0.017
S14	0.018	-2.802	-0.363	0.037	0.010	-0.005
C15	1.057	-3.818	0.689	0.000	0.006	-0.021
O16	0.935	-1.908	-1.115	-0.023	-0.021	0.016
H17	-1.608	-0.791	4.638	0.003	-0.001	-0.005
H18	-0.869	-0.188	3.052	0.009	0.010	-0.011
H19	-2.102	-2.954	3.675	-0.005	-0.014	0.014
H20	0.230	-1.324	1.484	-0.005	-0.024	-0.002
H21	-2.487	-1.033	0.255	-3.617	-1.210	-0.608
H22	-1.997	1.166	-0.335	0.001	-0.011	0.003
H23	0.889	0.451	0.463	0.002	-0.006	-0.002
H24	0.080	1.904	1.056	0.001	0.006	0.004
H25	0.959	0.140	-2.119	0.002	-0.007	-0.001
H26	1.538	1.340	-4.206	0.007	-0.009	-0.018
H27	1.405	3.810	-4.299	-0.001	0.001	0.007
H28	0.702	5.077	-2.291	-0.003	0.000	0.005
H29	0.132	3.877	-0.211	-0.001	-0.008	-0.001
H30	1.757	-3.168	1.213	-0.001	0.003	0.007
H31	0.434	-4.377	1.380	-0.004	-0.005	0.011
H32	1.597	-4.492	0.029	-0.001	-0.002	-0.006

C=C(CO/C=C\[C@H]1CO1)N(C)C

atom	x (Å)	y (Å)	z (Å)	Fx (eV/Å)	Fy (eV/Å)	Fz (eV/Å)
C1	1.711	1.445	1.748	0.003	0.003	0.002
C2	1.505	0.260	1.143	-0.016	0.018	0.006
C3	0.559	-0.720	1.783	0.004	0.017	0.037
O4	-0.669	-0.879	1.067	-0.008	-0.006	-0.014
C5	-1.444	0.237	1.025	0.024	0.020	0.041
C6	-2.366	0.415	0.077	-0.024	-0.002	-0.019
C7	-2.573	-0.518	-1.038	0.006	-0.002	-0.007
C8	-3.864	-0.622	-1.721	-0.040	0.023	0.023
O9	-2.787	0.087	-2.329	0.012	0.010	-0.017
N10	2.155	-0.159	-0.010	0.083	0.082	0.023
C11	2.993	0.827	-0.655	1.594	0.713	1.534
C12	1.433	-1.000	-0.953	0.033	-0.008	-0.022
H13	2.356	2.210	1.347	-0.011	-0.003	0.004
H14	1.234	1.643	2.695	-0.007	0.003	0.009
H15	0.993	-1.716	1.824	0.003	-0.020	-0.003
H16	0.344	-0.389	2.801	0.005	-0.003	-0.023
H17	-1.285	0.958	1.819	-0.004	-0.011	-0.015
H18	-2.985	1.300	0.120	0.000	0.000	0.004
H19	-1.917	-1.379	-1.065	0.006	-0.009	0.004
H20	-4.686	-0.001	-1.383	0.022	-0.016	-0.007
H21	-4.137	-1.550	-2.207	-0.004	-0.008	-0.003
H22	2.418	1.687	-1.023	0.069	0.037	0.087
H23	3.498	0.360	-1.497	0.060	0.015	0.052
H24	3.821	1.223	0.111	-1.806	-0.867	-1.700
H25	2.149	-1.404	-1.666	-0.010	0.006	0.004
H26	0.955	-1.830	-0.443	0.005	0.012	-0.002
H27	0.664	-0.446	-1.502	0.000	-0.004	0.000